Proton affinities of CC(C)(C)N1CCN(F)CC1 (calculated, isolated molecules, 298.15 K, from a machine-learned potential, ±2 kJ/mol):

| ion formed | atom | proton affinity (kJ/mol) |
| --- | --- | --- |
| CC(C)(C)[NH+]1CCN(F)CC1 | N | 958.5 |
| CC(C)(C)N1CC[NH+](F)CC1 | N | 891.0 |